Conformers (calculated, gas phase, atoms numbered as in the SMILES, hydrogens last, machine-learned potential, ±0.4 kJ/mol)

COC(=O)[C@@H]1C[C@H](C[C@@H](O)C(C)=O)C[C@@]1(O)NC(C)=O

conformer,shape,relative energy (kJ/mol)
1,C1-O2-C3-O4 -2°; O2-C3-C5-C6 2°; C6-C7-C8-C9 69°; C7-C8-C9-O10 -67°; C8-C9-O10-H31 126°; hydrogen bond O10-H···O13 1.99 Å; hydrogen bond O16-H···O20 2.12 Å; hydrogen bond N17-H···O4 2.16 Å,0.0
2,C1-O2-C3-O4 -7°; O2-C3-C5-C6 47°; C6-C7-C8-C9 63°; C7-C8-C9-O10 57°; C8-C9-O10-H31 126°; hydrogen bond O10-H···O13 1.98 Å; hydrogen bond O16-H···O20 1.99 Å,1.8
3,C1-O2-C3-O4 8°; O2-C3-C5-C6 -102°; C6-C7-C8-C9 166°; C7-C8-C9-O10 56°; C8-C9-O10-H31 127°; hydrogen bond O10-H···O13 1.97 Å; hydrogen bond O16-H···O4 1.84 Å,3.4
4,C1-O2-C3-O4 0°; O2-C3-C5-C6 69°; C6-C7-C8-C9 176°; C7-C8-C9-O10 -50°; C8-C9-O10-H31 132°; hydrogen bond O10-H···O13 1.99 Å,14.3
5,C1-O2-C3-O4 -2°; O2-C3-C5-C6 3°; C6-C7-C8-C9 174°; C7-C8-C9-O10 173°; C8-C9-O10-H31 53°; hydrogen bond O16-H···O20 2.12 Å; hydrogen bond N17-H···O4 2.18 Å,14.6

COC(=O)[C@@H]1C[C@@H](CCO)CN(C[C@H]2CCNC2)[C@@H]1O

conformer,shape,relative energy (kJ/mol)
1,C1-O2-C3-O4 0°; O2-C3-C5-C6 -28°; C6-C7-C8-C9 75°; C7-C8-C9-O10 -61°; C8-C9-O10-H32 -64°; C3 on C5 axial; C8 on C7 equatorial; C13 on N12 equatorial; O20 on C19 equatorial; hydrogen bond O20-H···O4 1.87 Å,0.0
2,C1-O2-C3-O4 -1°; O2-C3-C5-C6 -21°; C6-C7-C8-C9 -173°; C7-C8-C9-O10 177°; C8-C9-O10-H32 -60°; C3 on C5 axial; C8 on C7 equatorial; C13 on N12 equatorial; O20 on C19 equatorial; hydrogen bond O20-H···O4 1.88 Å,2.9
3,C1-O2-C3-O4 -1°; O2-C3-C5-C6 -22°; C6-C7-C8-C9 -173°; C7-C8-C9-O10 172°; C8-C9-O10-H32 65°; C3 on C5 axial; C8 on C7 equatorial; C13 on N12 equatorial; O20 on C19 equatorial; hydrogen bond O20-H···O4 1.87 Å,4.4
4,C1-O2-C3-O4 2°; O2-C3-C5-C6 168°; C6-C7-C8-C9 -60°; C7-C8-C9-O10 -54°; C8-C9-O10-H32 68°; C3 on C5 axial; C8 on C7 equatorial; C13 on N12 equatorial; O20 on C19 equatorial,8.7
5,C1-O2-C3-O4 -1°; O2-C3-C5-C6 -22°; C6-C7-C8-C9 43°; C7-C8-C9-O10 61°; C8-C9-O10-H32 176°; C3 on C5 axial; C8 on C7 equatorial; C13 on N12 equatorial; O20 on C19 equatorial; hydrogen bond O20-H···O4 1.88 Å,16.9